# Bond dissociation enthalpies of C#CCN(C)C(=O)CF (calculated, gas phase, 298.15 K, ±0.5 kcal/mol)

| bond | radicals formed | bond dissociation enthalpy (kcal/mol) |
| --- | --- | --- |
| C-N | C#C[CH2] + C[N]C(=O)CF | 76.9 |
| C-H | C#C[CH]N(C)C(=O)CF + [H] | 82.2 |
| C-C | C#CCN(C)[C]=O + [CH2]F | 83.8 |
| C-N | C#CC[N]C(=O)CF + [CH3] | 91.0 |
| C-N | C#CC[N]C + O=[C]CF | 91.5 |
| C-H | C#CCN([CH2])C(=O)CF + [H] | 94.4 |
| C-H | C#CCN(C)C(=O)[CH]F + [H] | 95.0 |
| C-F | C#CCN(C)C([CH2])=O + [F] | 105.7 |
| C-C | [C]#C + [CH2]N(C)C(=O)CF | 115.7 |
| C-H | [C]#CCN(C)C(=O)CF + [H] | 133.1 |